Conformers (computed, gas phase, atoms numbered as in the SMILES, hydrogens last, from a machine-learned potential, ±0.4 kJ/mol)

**COCCN(C=O)CC#N**

{"conformer": "1", "shape": "C1-O2-C3-C4 -170°; O2-C3-C4-N5 75°; C3-C4-N5-C6 118°; C4-N5-C6-O7 -178°; C4-N5-C8-C9 87°", "relative_energy_kj_per_mol": 0.00}
{"conformer": "2", "shape": "C1-O2-C3-C4 180°; O2-C3-C4-N5 63°; C3-C4-N5-C6 101°; C4-N5-C6-O7 179°; C4-N5-C8-C9 -64°", "relative_energy_kj_per_mol": 1.64}
{"conformer": "3", "shape": "C1-O2-C3-C4 -171°; O2-C3-C4-N5 73°; C3-C4-N5-C6 113°; C4-N5-C6-O7 1°; C4-N5-C8-C9 87°", "relative_energy_kj_per_mol": 2.70}
{"conformer": "4", "shape": "C1-O2-C3-C4 172°; O2-C3-C4-N5 -64°; C3-C4-N5-C6 85°; C4-N5-C6-O7 -175°; C4-N5-C8-C9 68°", "relative_energy_kj_per_mol": 3.24}
{"conformer": "5", "shape": "C1-O2-C3-C4 -70°; O2-C3-C4-N5 -47°; C3-C4-N5-C6 115°; C4-N5-C6-O7 3°; C4-N5-C8-C9 -60°", "relative_energy_kj_per_mol": 7.50}

**CC(=O)c1cccnc1-c1ccc([N+](=O)[O-])cc1**

{"conformer": "1", "shape": "C1-C2-C4-C5 124°; N8-C9-C10-C11 140°; C12-C13-N14-O15 2°", "relative_energy_kj_per_mol": 0.00}
{"conformer": "2", "shape": "C1-C2-C4-C5 34°; N8-C9-C10-C11 46°; C12-C13-N14-O15 0°", "relative_energy_kj_per_mol": 7.21}

**CC(=O)C/C=C(/C)F**

{"conformer": "1", "shape": "C1-C2-C4-C5 171°; C2-C4-C5-C6 -139°", "relative_energy_kj_per_mol": 0.00}
{"conformer": "2", "shape": "C1-C2-C4-C5 -83°; C2-C4-C5-C6 106°", "relative_energy_kj_per_mol": 0.52}